Vibrations of CN(C)[C@H]1CCC=C1CCO, C9H17NO (calculated, isolated molecules, harmonic):

Harmonic vibrations (cm^-1): 60, 79, 106, 150, 169, 194, 234, 255, 275, 279, 316, 392, 421, 488, 508, 554, 623, 649, 738, 806, 833, 868, 879, 912, 936, 953, 998, 1031, 1070, 1072, 1078, 1086, 1117, 1122, 1166, 1195, 1208, 1222, 1226, 1252, 1257, 1296, 1307, 1324, 1340, 1365, 1372, 1388, 1405, 1444, 1470, 1472, 1488, 1491, 1504, 1507, 1514, 1520, 1528, 1530, 1699, 2975, 2982, 2985, 2995, 3024, 3030, 3060, 3070, 3077, 3078, 3079, 3084, 3113, 3123, 3134, 3186, 3485
Zero-point energy: 665.3 kJ/mol
Entropy at 298.15 K (vibrations below 60 cm^-1 counted as 60): 440.4 J/(mol K)
Rotational constants (GHz): 1.271, 1.062, 0.706